Enthalpies of homolysis (computed, gas phase, 298.15 K, ±1.9 kJ/mol)

C#CC1(F)CCNC1

| bond | radicals formed | enthalpy of homolysis (kJ/mol) |
| --- | --- | --- |
| C-H | C#CC1(F)[CH]NCC1 + [H] | 375.5 |
| C-H | C#CC1(F)C[CH]NC1 + [H] | 388.3 |
| N-H | C#CC1(F)CC[N]C1 + [H] | 389.2 |
| C-H | C#CC1(F)[CH]CNC1 + [H] | 414.1 |
| C-F | C#C[C]1CCNC1 + [F] | 421.4 |
| C-C | [C]#C + F[C]1CCNC1 | 520.4 |
| C-H | [C]#CC1(F)CCNC1 + [H] | 559.0 |

CC=CCOS(=O)(=O)O

| bond | radicals formed | enthalpy of homolysis (kJ/mol) |
| --- | --- | --- |
| C-O | [CH2]C=CC + [O]S(=O)(=O)O | 318.8 |
| O-S | CC=CC[O] + O=[S](=O)O | 358.9 |
| C-H | CC=C[CH]OS(=O)(=O)O + [H] | 360.8 |
| C-H | [CH2]C=CCOS(=O)(=O)O + [H] | 367.1 |
| O-S | CC=CCO[S](=O)=O + [OH] | 388.0 |
| C-C | [CH3] + [CH]=CCOS(=O)(=O)O | 433.3 |
| C-C | [CH]=CC + [CH2]OS(=O)(=O)O | 433.9 |
| C-H | C[C]=CCOS(=O)(=O)O + [H] | 453.4 |
| O-H | CC=CCOS([O])(=O)=O + [H] | 457.5 |
| C-H | CC=[C]COS(=O)(=O)O + [H] | 463.0 |

C#Cc1csc(C=C)n1

| bond | radicals formed | enthalpy of homolysis (kJ/mol) |
| --- | --- | --- |
| C-H | C#Cc1csc([C]=C)n1 + [H] | 438.9 |
| C-H | [CH]=Cc1nc(C#C)cs1 + [H] | 466.8 |
| C-C | C#Cc1cs[c]n1 + [CH]=C | 490.7 |
| C-H | C#Cc1[c]sc(C=C)n1 + [H] | 498.2 |
| C-H | [C]#Cc1csc(C=C)n1 + [H] | 545.3 |
| C-C | [C]#C + C=Cc1n[c]cs1 | 587.0 |

C=CC=O

| bond | radicals formed | enthalpy of homolysis (kJ/mol) |
| --- | --- | --- |
| C-H | C=C[C]=O + [H] | 379.0 |
| C-C | [CH]=C + [CH]=O | 403.5 |
| C-H | [CH]=CC=O + [H] | 468.3 |
| C-H | C=[C]C=O + [H] | 470.8 |

CSCC(=S)OCN

| bond | radicals formed | enthalpy of homolysis (kJ/mol) |
| --- | --- | --- |
| C-O | CSCC([O])=S + [CH2]N | 249.5 |
| C-S | C[S] + [CH2]C(=S)OCN | 262.1 |
| C-S | [CH3] + NCOC(=S)C[S] | 313.9 |
| C-C | [CH2]SC + NCO[C]=S | 337.2 |
| C-H | CS[CH]C(=S)OCN + [H] | 354.4 |
| C-N | [CH2]OC(=S)CSC + [NH2] | 386.0 |
| C-H | [CH2]SCC(=S)OCN + [H] | 397.0 |
| C-O | CSC[C]=S + NC[O] | 404.7 |
| C-H | CSCC(=S)O[CH]N + [H] | 408.9 |
| N-H | CSCC(=S)OC[NH] + [H] | 439.4 |

C[SiH2][Si](C)(C)C

| bond | radicals formed | enthalpy of homolysis (kJ/mol) |
| --- | --- | --- |
| Si-Si | C[SiH2] + C[Si](C)C | 330.8 |
| C-Si | [CH3] + C[Si](C)(C)[SiH2] | 353.7 |
| C-Si | C[SiH2][Si](C)C + [CH3] | 370.2 |
| Si-H | C[SiH][Si](C)(C)C + [H] | 373.8 |
| C-H | [CH2][SiH2][Si](C)(C)C + [H] | 418.8 |
| C-H | [CH2][Si](C)(C)[SiH2]C + [H] | 419.0 |

SC=CC1CO1

| bond | radicals formed | enthalpy of homolysis (kJ/mol) |
| --- | --- | --- |
| S-H | [S]C=CC1CO1 + [H] | 334.1 |
| C-S | [SH] + [CH]=CC1CO1 | 365.4 |
| C-H | SC=C[C]1CO1 + [H] | 378.3 |
| C-H | SC=CC1[CH]O1 + [H] | 431.3 |
| C-H | S[C]=CC1CO1 + [H] | 438.3 |
| C-C | [CH]=CS + [CH]1CO1 | 450.2 |
| C-H | SC=[C]C1CO1 + [H] | 452.9 |

C=CCC(C)(O)OC

| bond | radicals formed | enthalpy of homolysis (kJ/mol) |
| --- | --- | --- |
| C-C | [CH2]C=C + CO[C](C)O | 311.5 |
| C-O | C=CCC(C)([O])O + [CH3] | 352.0 |
| C-H | C=C[CH]C(C)(O)OC + [H] | 368.9 |
| C-O | C=CC[C](C)O + C[O] | 374.9 |
| C-C | C=CC[C](O)OC + [CH3] | 376.7 |
| C-H | [CH2]OC(C)(O)CC=C + [H] | 402.4 |
| C-O | C=CC[C](C)OC + [OH] | 424.7 |
| C-H | [CH2]C(O)(CC=C)OC + [H] | 431.0 |
| C-C | [CH]=C + [CH2]C(C)(O)OC | 432.0 |
| O-H | C=CCC(C)([O])OC + [H] | 449.5 |
| C-H | C=[C]CC(C)(O)OC + [H] | 455.3 |
| C-H | [CH]=CCC(C)(O)OC + [H] | 465.0 |